Reaction energies (computed, gas phase, 298.15 K, from a machine-learned potential, ±0.03 eV):

reaction: type; reaction enthalpy (eV); ΔG (eV); log10 K
- CC(=O)Oc1cocc1C1CC1 + chlorine (ClCl) = O=C(CCl)Oc1cocc1C1CC1 + hydrogen chloride (Cl): chlorination of a saturated carbon; -0.978; -0.940; 15.9
- CC(=O)Oc1cocc1C1CC1 + chlorine (ClCl) = CC(=O)Oc1coc(Cl)c1C1CC1 + hydrogen chloride (Cl): chlorination of the aromatic ring; -1.179; -1.145; 19.4
- CC(=O)Oc1cocc1C1CC1 + hydrogen ([H][H]) = CCCc1cocc1OC(C)=O: opening of the three-membered ring with hydrogen; -1.588; -1.243; 21.0
- CC(=O)Oc1cocc1C1CC1 + nitric acid (O[N+](=O)[O-]) = CC(=O)Oc1c(C2CC2)coc1[N+](=O)[O-] + water (O): nitration of the aromatic ring with nitric acid; -1.061; -0.994; 16.8